Geometry (calculated, gas phase, Å, at the energy minimum):

**O=C(/C=C\[C@H](O)c1ccncc1)CO, C10H11NO3**

Rotational constants (GHz): 2.215, 0.281, 0.265

25
O=C(/C=C\[C@H](O)c1ccncc1)CO C10H11NO3
C -2.053 0.543 3.567
H 1.896 1.461 -3.971
H 3.198 -0.748 -3.285
O 1.327 1.312 -2.029
C -2.905 -1.111 2.264
C -2.009 -0.834 1.241
C 1.649 0.138 -2.143
C 0.773 -0.699 0.027
O 0.682 1.619 0.694
H -3.632 -1.905 2.153
C -0.101 0.507 0.315
N -2.939 -0.443 3.421
H 0.765 -1.493 0.764
O 2.223 0.669 -4.418
H -0.426 1.714 2.773
C 2.193 -0.348 -3.464
C -1.116 0.903 2.602
C -1.089 0.197 1.408
H -2.037 -1.415 0.328
H -2.090 1.077 4.508
H 1.571 -1.184 -3.804
H 2.121 -1.760 -1.181
H 1.117 1.906 -0.119
C 1.546 -0.850 -1.058
H -0.664 0.744 -0.594

**CS[C@H]1C[C@H](C)C[C@@H]1[Si](C)(C)C, C10H22SSi**

Rotational constants (GHz): 0.778, 0.549, 0.384

34
CS[C@H]1C[C@H](C)C[C@@H]1[Si](C)(C)C C10H22SSi
H -1.504 -2.809 3.609
H 1.888 0.582 2.040
H 2.627 2.933 1.633
S -0.103 -1.909 1.934
H 0.896 1.778 -0.564
C -1.559 -1.915 2.992
H -0.437 0.778 2.820
H -1.584 -1.042 3.641
H -0.309 -3.065 -1.813
C 1.243 1.274 1.490
C -1.024 -2.252 -1.948
C -1.419 0.768 -2.179
H -0.950 1.753 -2.187
C 1.372 0.967 -0.001
H -1.771 -2.341 -1.158
H -1.909 0.630 -3.144
C 0.615 -0.362 -0.194
H -2.198 0.774 -1.415
H -1.526 -2.399 -2.905
H -1.451 -0.486 0.612
C -0.207 0.887 1.760
C -0.421 -0.411 0.968
H 0.956 3.404 1.320
H 1.326 -1.184 -0.052
H -2.467 -1.955 2.393
H 1.439 2.878 2.933
Si -0.168 -0.593 -1.886
H -0.861 1.667 1.355
H 1.663 0.468 -3.178
C 1.587 2.702 1.868
H 0.755 -0.653 -4.190
H 2.407 0.904 -0.337
H 1.927 -1.268 -3.027
C 1.167 -0.503 -3.191

**CS[C@H]1C[C@@H](C)C[C@@H]1[Si](C)(C)C, C10H22SSi**

Rotational constants (GHz): 0.740, 0.584, 0.386

34
CS[C@H]1C[C@@H](C)C[C@@H]1[Si](C)(C)C C10H22SSi
H 1.416 -3.493 1.078
C -0.124 0.980 -1.401
C -1.777 -0.505 2.469
C 1.368 0.639 -1.445
C -2.690 1.954 0.895
H -2.420 2.721 0.168
C 0.327 -1.124 -0.200
H -2.061 -0.042 3.416
H -0.550 0.826 -2.396
C 0.957 -3.787 0.135
H 1.692 -3.739 -0.665
C 1.356 -0.880 -1.304
S -0.467 -2.744 -0.225
H 1.847 1.062 -0.556
H -1.642 -0.469 -0.830
H 0.595 -4.808 0.223
C 2.080 1.147 -2.685
H 3.132 0.862 -2.684
H -3.553 1.413 0.504
H 0.822 -1.027 0.774
H 1.037 1.130 2.128
H 1.619 0.730 -3.583
H 0.998 -1.328 -2.237
H -0.294 2.027 -1.142
H 2.336 -1.300 -1.077
H -0.104 2.263 2.844
C -0.747 -0.017 -0.388
H -2.628 -1.083 2.106
H 0.506 2.545 1.216
C 0.180 1.770 1.912
H -3.003 2.461 1.810
H 2.027 2.234 -2.755
H -0.969 -1.211 2.666
Si -1.264 0.792 1.229

**CCNC(=O)NCS(C)(=O)=O, C5H12N2O3S**

Rotational constants (GHz): 2.608, 0.438, 0.432

23
CCNC(=O)NCS(C)(=O)=O C5H12N2O3S
H -1.330 1.130 0.908
C 0.362 0.349 0.056
C -0.827 -0.584 1.946
O -2.524 -2.506 2.418
H 3.534 1.952 -2.050
H 2.670 2.934 -0.866
H 0.042 -1.231 2.015
O 1.061 -0.646 -0.037
O -3.228 -0.620 0.953
H 1.568 0.423 -2.228
H -1.131 -0.256 2.940
N 0.392 1.378 -0.840
C 1.454 1.429 -1.833
H -2.493 -3.008 -0.383
H -0.826 -3.080 0.266
H 1.110 2.070 -2.643
H -1.317 -1.721 -0.786
C 2.774 1.927 -1.270
S -2.228 -1.558 1.385
H 3.117 1.266 -0.476
H 0.006 2.255 -0.537
N -0.544 0.525 1.090
C -1.642 -2.430 -0.031

**FC/C=C/OCCCl, C5H8ClFO**

Rotational constants (GHz): 4.854, 0.487, 0.456

16
FC/C=C/OCCCl C5H8ClFO
C -2.122 -1.577 1.041
H -0.423 1.382 -1.642
H 2.714 2.228 -0.304
C 1.165 0.750 -0.399
C -0.831 -0.871 0.708
Cl -1.832 -2.721 2.372
H 1.500 0.113 0.407
F 3.112 0.895 -1.738
C -0.100 0.747 -0.828
C 2.163 1.643 -1.038
H -2.489 -2.143 0.191
H -2.881 -0.874 1.367
O -1.131 0.015 -0.358
H 1.687 2.316 -1.750
H -0.068 -1.589 0.401
H -0.464 -0.314 1.572

**FC/C=C\OCCCl, C5H8ClFO**

Rotational constants (GHz): 4.149, 0.551, 0.517

16
FC/C=C\OCCCl C5H8ClFO
H -0.960 0.649 2.045
H 0.208 1.235 3.250
C -0.115 1.311 2.212
H 0.801 -1.780 -1.352
C 0.995 1.017 1.270
C 0.966 0.033 0.372
H 1.882 1.632 1.315
H -0.282 0.356 -2.117
H -0.783 -2.374 -0.830
O -0.071 -0.843 0.279
H 1.792 -0.151 -0.307
H -1.861 -0.303 -1.651
C -0.184 -1.482 -0.984
F -0.553 2.623 2.025
Cl -0.976 -1.370 -3.553
C -0.857 -0.555 -1.975